Conformers (calculated, isolated molecules, atoms numbered as in the SMILES, hydrogens last, machine-learned potential, ±0.4 kJ/mol):

**Cc1c(CCC[C@@H]2S[C@@](C)(CN)S[C@H]2C)cncc1P(C)C**

conformer: shape, ΔE (kJ/mol)
- 1: C2-C3-C4-C5 79°; C3-C4-C5-C6 50°; C4-C5-C6-C7 -85°; C5-C6-C7-S8 -64°; S8-C9-C11-N12 173°, 0.0
- 2: C2-C3-C4-C5 78°; C3-C4-C5-C6 -178°; C4-C5-C6-C7 91°; C5-C6-C7-S8 -67°; S8-C9-C11-N12 54°, 9.2
- 3: C2-C3-C4-C5 75°; C3-C4-C5-C6 62°; C4-C5-C6-C7 -175°; C5-C6-C7-S8 -61°; S8-C9-C11-N12 -61°, 10.6
- 4: C2-C3-C4-C5 101°; C3-C4-C5-C6 -66°; C4-C5-C6-C7 179°; C5-C6-C7-S8 -65°; S8-C9-C11-N12 173°, 11.0
- 5: C2-C3-C4-C5 73°; C3-C4-C5-C6 -176°; C4-C5-C6-C7 177°; C5-C6-C7-S8 -61°; S8-C9-C11-N12 180°, 15.9

**Cc1c(CCCc2ccccn2)cc(CO)cc1S(N)(=O)=O**

- 1: C2-C3-C4-C5 112°; C3-C4-C5-C6 -56°; C4-C5-C6-C7 83°; C5-C6-C7-C8 -122°; C13-C14-C15-O16 129°, 0.0
- 2: C2-C3-C4-C5 73°; C3-C4-C5-C6 67°; C4-C5-C6-C7 -70°; C5-C6-C7-C8 -40°; C13-C14-C15-O16 132°, 0.5
- 3: C2-C3-C4-C5 -72°; C3-C4-C5-C6 -56°; C4-C5-C6-C7 -60°; C5-C6-C7-C8 133°; C13-C14-C15-O16 47°, 4.0
- 4: C2-C3-C4-C5 71°; C3-C4-C5-C6 74°; C4-C5-C6-C7 -63°; C5-C6-C7-C8 -52°; C13-C14-C15-O16 148°, 6.7
- 5: C2-C3-C4-C5 -72°; C3-C4-C5-C6 -60°; C4-C5-C6-C7 176°; C5-C6-C7-C8 114°; C13-C14-C15-O16 54°, 8.0

**Cc1c(CCO)ccc(OC(F)(F)F)c1C**

- 1: C2-C3-C4-C5 77°; C3-C4-C5-O6 61°; C4-C5-O6-H24 -57°; C8-C9-O10-C11 -85°; C9-O10-C11-F12 -178°, 0.0
- 2: C2-C3-C4-C5 79°; C3-C4-C5-O6 62°; C4-C5-O6-H24 -59°; C8-C9-O10-C11 84°; C9-O10-C11-F12 177°, 0.2
- 3: C2-C3-C4-C5 80°; C3-C4-C5-O6 -176°; C4-C5-O6-H24 -64°; C8-C9-O10-C11 85°; C9-O10-C11-F12 57°, 3.9
- 4: C2-C3-C4-C5 78°; C3-C4-C5-O6 62°; C4-C5-O6-H24 -58°; C8-C9-O10-C11 4°; C9-O10-C11-F12 -63°, 4.4